**Geometry of O=[N+]([O-])C/C=C/B(O)O, C3H6BNO4, computed (gas phase, Å, at the energy minimum)**

15
O=[N+]([O-])C/C=C/B(O)O
O -0.51 -2.65 -1.91
N -0.84 -1.50 -2.12
O -0.74 -0.91 -3.19
C -1.41 -0.73 -0.96
C -0.33 -0.46 0.03
C 0.03 0.77 0.40
B 1.17 1.02 1.45
O 1.73 -0.06 2.06
O 1.62 2.26 1.78
H -1.83 0.18 -1.37
H -2.18 -1.38 -0.54
H 0.16 -1.33 0.46
H -0.48 1.61 -0.06
H 2.43 0.20 2.67
H 1.18 2.97 1.31

Rotational constants (GHz): 4.006, 0.642, 0.598